Geometry and vibrations (computed, isolated molecules, Å, at the energy minimum)

CS(=O)(=O)CC(=O)OCC(N)=O, C5H9NO5S:

Vibrational wavenumbers, cm⁻¹: 28, 56, 66, 97, 114, 158, 196, 240, 273, 300, 314, 352, 385, 439, 457, 500, 504, 517, 556, 644, 692, 721, 747, 832, 873, 884, 932, 985, 994, 1045, 1060, 1101, 1125, 1192, 1243, 1298, 1322, 1361, 1380, 1388, 1420, 1445, 1459, 1465, 1470, 1644, 1771, 1796, 3064, 3096, 3110, 3170, 3172, 3176, 3182, 3564, 3708
Zero-point energy: 413.2 kJ/mol
Entropy at 298.15 K (vibrations below 60 cm^-1 counted as 60): 470.7 J/(mol K)
Rotational constants (GHz): 1.706, 0.483, 0.446

21
C5H9NO5S
C 2.2638 0.9057 -1.3496
S 1.5269 -0.6928 -1.3735
O 2.4243 -1.6116 -1.9993
O 0.1798 -0.5601 -1.8583
C 1.4133 -1.1498 0.3510
C 0.3949 -0.2854 1.0476
O 0.6155 0.8360 1.4233
O -0.7787 -0.9172 1.1460
C -1.8526 -0.1609 1.7273
C -2.6576 0.6518 0.7271
N -2.3147 0.5474 -0.5694
O -3.5732 1.3321 1.1486
H 2.2841 1.2287 -2.3880
H 3.2731 0.8214 -0.9572
H 1.6558 1.5716 -0.7442
H 1.1223 -2.1975 0.3345
H 2.3958 -1.0259 0.7987
H -1.4701 0.5175 2.4840
H -2.5151 -0.8912 2.1803
H -2.8439 1.0891 -1.2281
H -1.5437 -0.0090 -0.9007

O[C@H]1CC[C@@H](Cl)CC1, C6H11ClO:

Vibrational wavenumbers, cm⁻¹: 100, 205, 230, 256, 270, 336, 390, 419, 430, 496, 679, 779, 790, 833, 885, 916, 953, 995, 1017, 1053, 1085, 1105, 1137, 1153, 1214, 1233, 1255, 1295, 1303, 1334, 1364, 1380, 1393, 1395, 1401, 1438, 1479, 1490, 1492, 1507, 3011, 3028, 3042, 3056, 3060, 3066, 3072, 3099, 3110, 3116, 3842
Zero-point energy: 436.6 kJ/mol
Entropy at 298.15 K (vibrations below 60 cm^-1 counted as 60): 364.5 J/(mol K)
Rotational constants (GHz): 3.345, 1.047, 0.947

19
C6H11ClO
O -0.7523 1.4707 -1.3229
C 0.1838 1.3544 -0.2540
C -0.6098 0.9401 0.9730
C -1.1927 -0.4639 0.8229
C -0.0805 -1.4537 0.5330
Cl -0.7597 -3.1069 0.3582
C 0.6858 -1.0775 -0.7211
C 1.2651 0.3281 -0.5734
H -0.2793 1.7507 -2.1088
H 0.6492 2.3274 -0.0684
H 0.0551 0.9750 1.8398
H -1.4075 1.6624 1.1431
H -1.9050 -0.4836 -0.0021
H -1.7230 -0.7552 1.7288
H 0.5990 -1.5159 1.3838
H -0.0002 -1.1101 -1.5683
H 1.4776 -1.8023 -0.9064
H 1.7884 0.6151 -1.4882
H 2.0059 0.3451 0.2310

O[C@H]1CC[C@H](Cl)CC1, C6H11ClO:

Vibrational wavenumbers, cm⁻¹: 117, 170, 188, 273, 327, 365, 392, 407, 507, 563, 645, 745, 779, 824, 878, 883, 976, 983, 1029, 1047, 1058, 1118, 1133, 1153, 1182, 1221, 1258, 1291, 1313, 1355, 1369, 1370, 1393, 1403, 1411, 1438, 1474, 1482, 1487, 1497, 3016, 3038, 3045, 3049, 3058, 3084, 3102, 3103, 3109, 3109, 3842
Zero-point energy: 437.0 kJ/mol
Entropy at 298.15 K (vibrations below 60 cm^-1 counted as 60): 362.0 J/(mol K)
Rotational constants (GHz): 3.156, 1.218, 1.105

19
C6H11ClO
O -0.2513 -1.4276 1.5459
C 0.6383 -1.1112 0.4738
C -0.0891 -1.1090 -0.8656
C -1.1667 -0.0321 -0.9157
C -0.6130 1.3436 -0.5840
Cl 0.4755 1.8991 -1.9184
C 0.1449 1.3429 0.7328
C 1.2161 0.2595 0.7797
H -0.5963 -2.3101 1.3988
H 1.4497 -1.8446 0.4468
H -0.5338 -2.0903 -1.0464
H 0.6413 -0.9382 -1.6587
H -1.9340 -0.2533 -0.1703
H -1.6475 -0.0129 -1.8928
H -1.4093 2.0828 -0.5677
H -0.5859 1.1602 1.5235
H 0.5848 2.3241 0.9064
H 1.6817 0.2385 1.7645
H 1.9945 0.4785 0.0475